# Bond dissociation enthalpy by substituent (calculated, gas phase, 298.15 K, machine-learned potential, ±0.5 kcal/mol)

| substituent | molecule | product | bond dissociation enthalpy (kcal/mol) |
| --- | --- | --- | --- |
| hydroxy | CC(=O)Oc1c[nH]c(O)n1 | CC(=O)Oc1[c][nH]c(O)n1 + [H] | 121.6 |
| bromo | CC(=O)Oc1c[nH]c(Br)n1 | CC(=O)Oc1[c][nH]c(Br)n1 + [H] | 121.7 |
| cyano | CC(=O)Oc1c[nH]c(C#N)n1 | CC(=O)Oc1[c][nH]c(C#N)n1 + [H] | 121.9 |
| methyl | CC(=O)Oc1c[nH]c(C)n1 | CC(=O)Oc1[c][nH]c(C)n1 + [H] | 121.6 |
| benzyl | CC(=O)Oc1c[nH]c(Cc2ccccc2)n1 | CC(=O)Oc1[c][nH]c(Cc2ccccc2)n1 + [H] | 121.7 |
| methoxy | COc1nc(OC(C)=O)c[nH]1 | COc1nc(OC(C)=O)[c][nH]1 + [H] | 121.4 |
| methoxycarbonyl | COC(=O)c1nc(OC(C)=O)c[nH]1 | COC(=O)c1nc(OC(C)=O)[c][nH]1 + [H] | 121.7 |
| ethyl | CCc1nc(OC(C)=O)c[nH]1 | CCc1nc(OC(C)=O)[c][nH]1 + [H] | 121.7 |
| H | CC(=O)Oc1c[nH]cn1 | CC(=O)Oc1[c][nH]cn1 + [H] | 121.8 |
| carbamoyl | CC(=O)Oc1c[nH]c(C(N)=O)n1 | CC(=O)Oc1[c][nH]c(C(N)=O)n1 + [H] | 121.9 |
| ethynyl | C#Cc1nc(OC(C)=O)c[nH]1 | C#Cc1nc(OC(C)=O)[c][nH]1 + [H] | 121.6 |
| acetoxy | CC(=O)Oc1c[nH]c(OC(C)=O)n1 | CC(=O)Oc1[c][nH]c(OC(C)=O)n1 + [H] | 121.9 |
| acetyl | CC(=O)Oc1c[nH]c(C(C)=O)n1 | CC(=O)Oc1[c][nH]c(C(C)=O)n1 + [H] | 121.6 |
| vinyl | C=Cc1nc(OC(C)=O)c[nH]1 | C=Cc1nc(OC(C)=O)[c][nH]1 + [H] | 121.5 |
| fluoro | CC(=O)Oc1c[nH]c(F)n1 | CC(=O)Oc1[c][nH]c(F)n1 + [H] | 122.1 |
| methylsulfonyl | CC(=O)Oc1c[nH]c(S(C)(=O)=O)n1 | CC(=O)Oc1[c][nH]c(S(C)(=O)=O)n1 + [H] | 121.9 |
| dimethylamino | CC(=O)Oc1c[nH]c(N(C)C)n1 | CC(=O)Oc1[c][nH]c(N(C)C)n1 + [H] | 117.0 |
| cyclopropyl | CC(=O)Oc1c[nH]c(C2CC2)n1 | CC(=O)Oc1[c][nH]c(C2CC2)n1 + [H] | 121.8 |
| formyl | CC(=O)Oc1c[nH]c(C=O)n1 | CC(=O)Oc1[c][nH]c(C=O)n1 + [H] | 121.5 |
| nitro | CC(=O)Oc1c[nH]c([N+](=O)[O-])n1 | CC(=O)Oc1[c][nH]c([N+](=O)[O-])n1 + [H] | 121.9 |
| tert-butyl | CC(=O)Oc1c[nH]c(C(C)(C)C)n1 | CC(=O)Oc1[c][nH]c(C(C)(C)C)n1 + [H] | 121.7 |
| methylthio | CSc1nc(OC(C)=O)c[nH]1 | CSc1nc(OC(C)=O)[c][nH]1 + [H] | 121.9 |
| isopropyl | CC(=O)Oc1c[nH]c(C(C)C)n1 | CC(=O)Oc1[c][nH]c(C(C)C)n1 + [H] | 121.7 |
| carboxy | CC(=O)Oc1c[nH]c(C(=O)O)n1 | CC(=O)Oc1[c][nH]c(C(=O)O)n1 + [H] | 122.0 |
| phenyl | CC(=O)Oc1c[nH]c(-c2ccccc2)n1 | CC(=O)Oc1[c][nH]c(-c2ccccc2)n1 + [H] | 121.7 |
| aminomethyl | CC(=O)Oc1c[nH]c(CN)n1 | CC(=O)Oc1[c][nH]c(CN)n1 + [H] | 121.7 |
| hydroxymethyl | CC(=O)Oc1c[nH]c(CO)n1 | CC(=O)Oc1[c][nH]c(CO)n1 + [H] | 121.7 |
| chloro | CC(=O)Oc1c[nH]c(Cl)n1 | CC(=O)Oc1[c][nH]c(Cl)n1 + [H] | 121.8 |
| amino | CC(=O)Oc1c[nH]c(N)n1 | CC(=O)Oc1[c][nH]c(N)n1 + [H] | 118.8 |
| trifluoromethyl | CC(=O)Oc1c[nH]c(C(F)(F)F)n1 | CC(=O)Oc1[c][nH]c(C(F)(F)F)n1 + [H] | 122.1 |
| acetamido | CC(=O)Nc1nc(OC(C)=O)c[nH]1 | CC(=O)Nc1nc(OC(C)=O)[c][nH]1 + [H] | 122.2 |
| mercapto | CC(=O)Oc1c[nH]c(S)n1 | CC(=O)Oc1[c][nH]c(S)n1 + [H] | 121.3 |